Effects of one substituent (computed, isolated molecules, 298.15 K, ±2 kJ/mol):

Bond dissociation enthalpy:

substituent: molecule, product, bond dissociation enthalpy (kJ/mol)
4-aminophenyl: NCCC(=O)C(=O)Cc1ccc(N)cc1, NCCC(=O)C(=O)[CH]c1ccc(N)cc1 + [H], 338.6
isopropenyl: C=C(C)CC(=O)C(=O)CCN, C=C(C)[CH]C(=O)C(=O)CCN + [H], 343.3
fluoro: NCCC(=O)C(=O)CF, NCCC(=O)C(=O)[CH]F + [H], 376.0
benzyl: NCCC(=O)C(=O)CCc1ccccc1, NCCC(=O)C(=O)[CH]Cc1ccccc1 + [H], 377.6
tert-butyl: CC(C)(C)CC(=O)C(=O)CCN, CC(C)(C)[CH]C(=O)C(=O)CCN + [H], 379.1
dihydroxyboryl: NCCC(=O)C(=O)CB(O)O, NCCC(=O)C(=O)[CH]B(O)O + [H], 397.5
H: CC(=O)C(=O)CCN, [CH2]C(=O)C(=O)CCN + [H], 398.1

Deprotonation enthalpy:

substituent: molecule, product, deprotonation enthalpy (kJ/mol)
acetyl: CC(=O)c1cccc(S(=O)(=O)NCCO)c1, CC(=O)c1cccc(S(=O)(=O)[N-]CCO)c1, 1385.8
chloro: O=S(=O)(NCCO)c1cccc(Cl)c1, O=S(=O)([N-]CCO)c1cccc(Cl)c1, 1393.6
methoxycarbonyl: COC(=O)c1cccc(S(=O)(=O)NCCO)c1, COC(=O)c1cccc(S(=O)(=O)[N-]CCO)c1, 1395.7
ethynyl: C#Cc1cccc(S(=O)(=O)NCCO)c1, C#Cc1cccc(S(=O)(=O)[N-]CCO)c1, 1399.3
acetamido: CC(=O)Nc1cccc(S(=O)(=O)NCCO)c1, CC(=O)Nc1cccc(S(=O)(=O)[N-]CCO)c1, 1401.5
methylthio: CSc1cccc(S(=O)(=O)NCCO)c1, CSc1cccc(S(=O)(=O)[N-]CCO)c1, 1402.3
vinyl: C=Cc1cccc(S(=O)(=O)NCCO)c1, C=Cc1cccc(S(=O)(=O)[N-]CCO)c1, 1406.2
dimethylamino: CN(C)c1cccc(S(=O)(=O)NCCO)c1, CN(C)c1cccc(S(=O)(=O)[N-]CCO)c1, 1420.4

Opening of the epoxide with water with O:

substituent: molecule, product, reaction enthalpy (kJ/mol)
dihydroxyboryl: O=C(B(O)O)C1CO1, O=C(B(O)O)C(O)CO, -114.7
isopropenyl: C=C(C)C(=O)C1CO1, C=C(C)C(=O)C(O)CO, -113.2
4-chlorophenyl: O=C(c1ccc(Cl)cc1)C1CO1, O=C(c1ccc(Cl)cc1)C(O)CO, -108.5
tert-butyl: CC(C)(C)C(=O)C1CO1, CC(C)(C)C(=O)C(O)CO, -107.2
trifluoromethyl: O=C(C1CO1)C(F)(F)F, O=C(C(O)CO)C(F)(F)F, -106.2
trimethylsilyl: C[Si](C)(C)C(=O)C1CO1, C[Si](C)(C)C(=O)C(O)CO, -106.0
silyl: O=C([SiH3])C1CO1, O=C([SiH3])C(O)CO, -101.8
methylthio: CSC(=O)C1CO1, CSC(=O)C(O)CO, -101.1